Tautomeric equilibria (calculated, isolated molecules, 298.15 K, from a machine-learned potential, ±0.018 eV)

tautomer A,tautomer B,ΔH (A to B) (eV),ΔG (A to B) (eV)
NC(=O)n1nncc1F,N=C(O)n1nncc1F,0.691,0.717
NC(C=O)c1ccoc1,NC(=CO)c1ccoc1,0.028,0.044
NC(C=O)c1ccoc1,N=C(CO)c1ccoc1,-0.041,-0.025
NC(C=O)c1nnno1,N=C(C=O)C1N=NNO1,1.389,1.410
NC(C=O)c1nnno1,NC(C=O)=C1N=NNO1,1.077,1.099
NC(C=O)c1nnno1,N=C(CO)c1nnno1,0.130,0.136
NC(C=O)c1nnno1,N=C(C=O)C1=NNNO1,1.541,1.561
NC(O)c1c[nH]nn1,NC(O)c1cn[nH]n1,-0.101,-0.107
NC(O)c1c[nH]nn1,NC(O)c1cnn[nH]1,0.059,0.062